Reaction thermochemistry, calculated (gas phase, 298.15 K, ±0.03 eV)

reaction: type | ΔH (eV) | Gibbs energy of reaction (eV)
COCCSSCB(O)O + methane (C) ⇌ CCOC + CSSCB(O)O: exchange of groups with methane | 0.100 | -0.025
COCCSSCOC(F)(F)F + chlorine (ClCl) ⇌ FC(F)(F)OCSSCCOCCl + hydrogen chloride (Cl): chlorination of a saturated carbon | -1.384 | -1.356
COCSSC + chlorine (ClCl) ⇌ COC(Cl)SSC + hydrogen chloride (Cl): chlorination of a saturated carbon | -1.336 | -1.305
COCSSCC(C)(C)C + hydrogen ([H][H]) ⇌ CC(C)(C)CS + COCS: cleavage of the disulfide with hydrogen | -0.197 | -0.376